## Reaction thermochemistry, calculated (isolated molecules, 298.15 K, ±0.5 kcal/mol)

reaction: heat of reaction (kcal/mol)
dimethylamine, CNC + chlorine, ClCl ⇌ CNCCl + hydrogen chloride, Cl: -34.9
CNCBr + hydrogen chloride, Cl ⇌ CNCCl + hydrogen bromide, Br: 2.7
CNCC(=O)OC + methane, C ⇌ dimethylamine, CNC + methyl acetate, COC(C)=O: 3.9
CNCC(C)C + methane, C ⇌ propane, CCC + CCNC: 4.2
CNCC(F)(F)F + chlorine, ClCl ⇌ FC(F)(F)CNCCl + hydrogen chloride, Cl: -33.4
CNCC=O + methylamine, CN ⇌ CN=CCNC + water, O: -4.8
CNCN + chlorine, ClCl ⇌ CNC(N)Cl + hydrogen chloride, Cl: -37.6
CNCNC(C)=O + methane, C ⇌ ethane, CC + CNCNC=O: 9.1
CNCOC + chlorine, ClCl ⇌ CNC(Cl)OC + hydrogen chloride, Cl: -36.4
CNCOC(C)=O + chlorine, ClCl ⇌ CNCOC(=O)CCl + hydrogen chloride, Cl: -22.7
CNCc1ccccc1 + methane, C ⇌ dimethylamine, CNC + toluene, Cc1ccccc1: 4.2
COC(=O)CNCC=O + methanol, CO ⇌ COC(=O)CNCC(O)OC: -15.2